Computed electron affinities of radicals (gas phase, 298.15 K, ±2 kJ/mol)

radical: anion, electron affinity (kJ/mol)
- [C]#CC(N)C(=O)NCC(N)=O: [C-]#CC(N)C(=O)NCC(N)=O, 368
- C#C[C](N)C(=O)NCC(N)=O: C#C[C-](N)C(=O)NCC(N)=O, 161
- C#CC(N)C(=O)[N]CC(N)=O: C#CC(N)C(=O)[N-]CC(N)=O, 343
- C#CC(N)C(=O)N[CH]C(N)=O: C#CC(N)C(=O)N[CH-]C(N)=O, 168
- C#CC(N)C(=O)NCC([NH])=O: C#CC(N)C(=O)NCC([NH-])=O, 343
- [C]#CC(N)C(=O)NCCC: [C-]#CC(N)C(=O)NCCC, 348
- C#C[C](N)C(=O)NCCC: C#C[C-](N)C(=O)NCCC, 124
- C#CC([NH])C(=O)NCCC: C#CC([NH-])C(=O)NCCC, 178
- C#CC(N)C(=O)[N]CCC: C#CC(N)C(=O)[N-]CCC, 288
- [C]#CC(N)C(=O)NCCC=C: [C-]#CC(N)C(=O)NCCC=C, 352
- C#C[C](N)C(=O)NCCC=C: C#C[C-](N)C(=O)NCCC=C, 131
- C#CC([NH])C(=O)NCCC=C: C#CC([NH-])C(=O)NCCC=C, 182
- C#CC(N)C(=O)[N]CCC=C: C#CC(N)C(=O)[N-]CCC=C, 303
- [C]#CC(N)C(=O)NCCO: [C-]#CC(N)C(=O)NCCO, 369
- C#C[C](N)C(=O)NCCO: C#C[C-](N)C(=O)NCCO, 151
- C#CC(N)C(=O)[N]CCO: C#CC(N)C(=O)[N-]CCO, 329
- C#CC(N)C(=O)NCC[O]: C#CC(N)C(=O)NCC[O-], 252
- [C]#CC(N)C(=O)NCCc1ccccc1: [C-]#CC(N)C(=O)NCCc1ccccc1, 353
- C#C[C](N)C(=O)NCCc1ccccc1: C#C[C-](N)C(=O)NCCc1ccccc1, 139
- C#CC([NH])C(=O)NCCc1ccccc1: C#CC([NH-])C(=O)NCCc1ccccc1, 174
- C#CC(N)C(=O)[N]CCc1ccccc1: C#CC(N)C(=O)[N-]CCc1ccccc1, 312
- [C]#CC(N)C(=O)NCF: [C-]#CC(N)C(=O)NCF, 362
- C#C[C](N)C(=O)NCF: C#C[C-](N)C(=O)NCF, 144
- C#CC(N)C(=O)[N]CF: C#CC(N)C(=O)[N-]CF, 327